Calculated enthalpies of homolysis (isolated molecules, 298.15 K, machine-learned potential, ±0.5 kcal/mol)

CC(C)(C)S(C)(=O)=O

bond	radicals formed	enthalpy of homolysis (kcal/mol)
C-H	[CH2]S(=O)(=O)C(C)(C)C + hydrogen atom, [H]	104.3
C-H	[CH2]C(C)(C)S(C)(=O)=O + hydrogen atom, [H]	101.0
C-C	methyl radical, [CH3] + C[C](C)S(C)(=O)=O	87.7
C-S	tert-butyl radical, C[C](C)C + C[S](=O)=O	70.6
C-S	CC(C)(C)[S](=O)=O + methyl radical, [CH3]	69.9

CCc1cc(O)on1

bond	radicals formed	enthalpy of homolysis (kcal/mol)
C-H	CCc1[c]c(O)on1 + hydrogen atom, [H]	122.3
C-O	CCc1c[c]on1 + hydroxyl radical, [OH]	118.4
C-C	ethyl radical, [CH2]C + Oc1c[c]no1	108.2
C-H	[CH2]Cc1cc(O)on1 + hydrogen atom, [H]	101.9
C-H	C[CH]c1cc(O)on1 + hydrogen atom, [H]	90.2
C-C	methyl radical, [CH3] + [CH2]c1cc(O)on1	81.3
O-H	CCc1cc([O])on1 + hydrogen atom, [H]	77.9

O=C1CC(C(F)(F)F)CCN1

bond	radicals formed	enthalpy of homolysis (kcal/mol)
C-F	O=C1CC([C](F)F)CCN1 + fluorine atom, [F]	127.6
N-H	O=C1CC(C(F)(F)F)CC[N]1 + hydrogen atom, [H]	108.4
C-H	O=C1CC(C(F)(F)F)[CH]CN1 + hydrogen atom, [H]	100.6
C-H	O=C1C[C](C(F)(F)F)CCN1 + hydrogen atom, [H]	99.6
C-C	O=C1C[CH]CCN1 + F[C](F)F	99.4
C-H	O=C1[CH]C(C(F)(F)F)CCN1 + hydrogen atom, [H]	95.4
C-H	O=C1CC(C(F)(F)F)C[CH]N1 + hydrogen atom, [H]	91.2